Calculated effects of one substituent (gas phase, 298.15 K, ±2 kJ/mol):

**Bond dissociation enthalpy**

substituent	molecule	product	bond dissociation enthalpy (kJ/mol)
acetamido	CC(=O)NC(N)C(=O)OCN(C)C	CC(=O)NC(N)C([O])=O + [CH2]N(C)C	359.5
methoxy	COC(N)C(=O)OCN(C)C	COC(N)C([O])=O + [CH2]N(C)C	363.1
phenyl	CN(C)COC(=O)C(N)c1ccccc1	[CH2]N(C)C + NC(C([O])=O)c1ccccc1	363.4
trifluoromethyl	CN(C)COC(=O)C(N)C(F)(F)F	[CH2]N(C)C + NC(C([O])=O)C(F)(F)F	369.2
fluoro	CN(C)COC(=O)C(N)F	[CH2]N(C)C + NC(F)C([O])=O	369.8
carbamoyl	CN(C)COC(=O)C(N)C(N)=O	[CH2]N(C)C + NC(=O)C(N)C([O])=O	370.5
carboxy	CN(C)COC(=O)C(N)C(=O)O	[CH2]N(C)C + NC(C([O])=O)C(=O)O	373.8
bromo	CN(C)COC(=O)C(N)Br	[CH2]N(C)C + NC(Br)C([O])=O	374.2

**Deprotonation enthalpy**

substituent	molecule	product	deprotonation enthalpy (kJ/mol)
acetamido	CC(=O)NNC(=O)NC(F)(F)F	CC(=O)N[N-]C(=O)NC(F)(F)F	1373.7
chloro	O=C(NCl)NC(F)(F)F	O=C([N-]Cl)NC(F)(F)F	1376.8
oxiranyl	O=C(NC1CO1)NC(F)(F)F	O=C([N-]C1CO1)NC(F)(F)F	1419.2
dihydroxyboryl	O=C(NB(O)O)NC(F)(F)F	O=C([N-]B(O)O)NC(F)(F)F	1427.7
methoxy	CONC(=O)NC(F)(F)F	CO[N-]C(=O)NC(F)(F)F	1428.5
H	NC(=O)NC(F)(F)F	[NH-]C(=O)NC(F)(F)F	1459.7

**Hydration of the carbonyl group with O**

substituent	molecule	product	reaction enthalpy (kJ/mol)
nitro	O=C(CC(F)(F)F)c1cccc([N+](=O)[O-])c1	O=[N+]([O-])c1cccc(C(O)(O)CC(F)(F)F)c1	-22.7
trifluoromethyl	O=C(CC(F)(F)F)c1cccc(C(F)(F)F)c1	OC(O)(CC(F)(F)F)c1cccc(C(F)(F)F)c1	-22.3
ethynyl	C#Cc1cccc(C(=O)CC(F)(F)F)c1	C#Cc1cccc(C(O)(O)CC(F)(F)F)c1	-20.3
mercapto	O=C(CC(F)(F)F)c1cccc(S)c1	OC(O)(CC(F)(F)F)c1cccc(S)c1	-19.5
methyl	Cc1cccc(C(=O)CC(F)(F)F)c1	Cc1cccc(C(O)(O)CC(F)(F)F)c1	-18.4
hydroxy	O=C(CC(F)(F)F)c1cccc(O)c1	Oc1cccc(C(O)(O)CC(F)(F)F)c1	-18.4
tert-butyl	CC(C)(C)c1cccc(C(=O)CC(F)(F)F)c1	CC(C)(C)c1cccc(C(O)(O)CC(F)(F)F)c1	-18.2
methoxy	COc1cccc(C(=O)CC(F)(F)F)c1	COc1cccc(C(O)(O)CC(F)(F)F)c1	-17.1